Tautomeric equilibria (calculated, isolated molecules, 298.15 K, ±1.9 kJ/mol)

tautomer A                   tautomer B                 ΔH (A to B) (kJ/mol)  ΔG (A to B) (kJ/mol)
OC1=CCC(F)O1                 O=C1CCC(F)O1               -100                  -98
OC1=CCC(O)O1                 O=C1CCC(O)O1               -104                  -103
OC1=CCC(S)O1                 O=C1CCC(S)O1               -100                  -100
OC1=CCC(c2ccccc2)O1          O=C1CCC(c2ccccc2)O1        -103                  -100
OC1=C(C(F)(F)F)CC(Br)O1      O=C1OC(Br)CC1C(F)(F)F      -82                   -82
OC1=C(C2CC2)CC(Br)O1         O=C1OC(Br)CC1C1CC1         -94                   -94
OC1OC(Br)CC1=S               O=C1OC(Br)CC1S             -92                   -94
OC1OC(Br)C=C1S               O=C1OC(Br)CC1S             -79                   -78
OC1=C(S)CC(Br)O1             O=C1OC(Br)CC1S             -78                   -79
O=[N+]([O-])C1=C(O)OC(Br)C1  O=C1OC(Br)CC1[N+](=O)[O-]  -43                   -46
O=C1OC(Br)CC1=[N+]([O-])O    O=C1OC(Br)CC1[N+](=O)[O-]  -22                   -25
OC1=C(c2ccccc2)CC(Br)O1      O=C1OC(Br)CC1c1ccccc1      -77                   -77
O=C(O)C1CC(Br)=C(O)O1        O=C1OC(C(=O)O)CC1Br        -92                   -91
O=C1OC(=C(O)O)CC1Br          O=C1OC(C(=O)O)CC1Br        -95                   -93
OC(O)=C1CC(Br)=C(O)O1        O=C1OC(C(=O)O)CC1Br        -191                  -184
O=C(O)C1CC(Cl)=C(O)O1        O=C1OC(C(=O)O)CC1Cl        -91                   -91
OC(O)=C1CC(Cl)=C(O)O1        O=C1OC(C(=O)O)CC1Cl        -190                  -184
O=C1OC(=C(O)O)CC1Cl          O=C1OC(C(=O)O)CC1Cl        -98                   -95
O=C(O)C1CC(F)=C(O)O1         O=C1OC(C(=O)O)CC1F         -112                  -111
OC(O)=C1CC(F)=C(O)O1         O=C1OC(C(=O)O)CC1F         -211                  -204
O=C1OC(=C(O)O)CC1F           O=C1OC(C(=O)O)CC1F         -98                   -93